**Computed bonds broken and formed (isolated molecules, 298.15 K, bond dissociation enthalpies in kJ/mol, ±3 kJ/mol)**

Cc1ccc(-c2cccc(C=CO)c2)cc1 + ClCl -> Cc1ccc(-c2cccc(Cl)c2)cc1 + OC=CCl
Broken: C-C in Cc1ccc(-c2cccc(C=CO)c2)cc1 492.8, Cl-Cl in ClCl 242.0
Formed: C-Cl in Cc1ccc(-c2cccc(Cl)c2)cc1 405.5, C-Cl in OC=CCl 409.1
ΔH = 734.8 - 814.6 = -79.8 kJ/mol